A molecule relaxed and distorted, computed positions (Å). Atoms in the order of the SMILES, hydrogens last

**C=CC[C@@H]1C=C[C@H](CCl)C=C1**

Relaxed:
| atom | x (Å) | y (Å) | z (Å) |
| --- | --- | --- | --- |
| C1 | 0.159 | 0.339 | -2.897 |
| C2 | -0.311 | -0.486 | -1.963 |
| C3 | -1.664 | -0.368 | -1.335 |
| C4 | -1.611 | -0.112 | 0.190 |
| C5 | -0.987 | 1.215 | 0.493 |
| C6 | 0.138 | 1.367 | 1.190 |
| C7 | 0.933 | 0.220 | 1.744 |
| C8 | 2.289 | 0.204 | 1.037 |
| Cl9 | 3.397 | -1.010 | 1.744 |
| C10 | 0.217 | -1.088 | 1.593 |
| C11 | -0.914 | -1.231 | 0.903 |
| H12 | -0.434 | 1.167 | -3.265 |
| H13 | 1.145 | 0.208 | -3.320 |
| H14 | 0.313 | -1.301 | -1.613 |
| H15 | -2.222 | 0.439 | -1.813 |
| H16 | -2.224 | -1.293 | -1.501 |
| H17 | -2.653 | -0.085 | 0.525 |
| H18 | -1.494 | 2.091 | 0.105 |
| H19 | 0.531 | 2.363 | 1.364 |
| H20 | 1.133 | 0.399 | 2.805 |
| H21 | 2.787 | 1.166 | 1.129 |
| H22 | 2.168 | -0.044 | -0.014 |
| H23 | 0.672 | -1.949 | 2.068 |
| H24 | -1.368 | -2.213 | 0.826 |

0.363 eV higher:
| atom | x (Å) | y (Å) | z (Å) |
| --- | --- | --- | --- |
| C1 | 0.159 | 0.339 | -2.897 |
| C2 | -0.311 | -0.486 | -1.963 |
| C3 | -1.664 | -0.368 | -1.335 |
| C4 | -1.611 | -0.112 | 0.190 |
| C5 | -0.987 | 1.215 | 0.493 |
| C6 | 0.138 | 1.367 | 1.190 |
| C7 | 0.933 | 0.220 | 1.744 |
| C8 | 2.289 | 0.204 | 1.037 |
| Cl9 | 3.397 | -1.010 | 1.744 |
| C10 | 0.172 | -1.002 | 1.546 |
| C11 | -0.914 | -1.231 | 0.903 |
| H12 | -0.434 | 1.167 | -3.265 |
| H13 | 1.145 | 0.208 | -3.320 |
| H14 | 0.313 | -1.301 | -1.613 |
| H15 | -2.222 | 0.439 | -1.813 |
| H16 | -2.224 | -1.293 | -1.501 |
| H17 | -2.653 | -0.085 | 0.525 |
| H18 | -1.494 | 2.091 | 0.105 |
| H19 | 0.531 | 2.363 | 1.364 |
| H20 | 1.133 | 0.399 | 2.805 |
| H21 | 2.787 | 1.166 | 1.129 |
| H22 | 2.168 | -0.044 | -0.014 |
| H23 | 0.672 | -1.949 | 2.068 |
| H24 | -1.368 | -2.213 | 0.826 |